Isomers, computed (gas phase, 298.15 K)

C9H11N (±0.8 kJ/mol):

| isomer | enthalpy above the lowest of these (kJ/mol) |
| --- | --- |
| C/C=C/c1ccc(N)cc1 | 0.0 |
| C/C=C\c1ccc(N)cc1 | 7.9 |

C13H15NO2 (±1.1 kJ/mol):

| isomer | enthalpy above the lowest of these (kJ/mol) |
| --- | --- |
| Nc1ccc(/C=C(\CC(=O)O)C2CC2)cc1 | 0.0 |
| Nc1ccc(/C=C(/CC(=O)O)C2CC2)cc1 | 2.3 |

C10H10S (±0.9 kJ/mol):

| isomer | enthalpy above the lowest of these (kJ/mol) |
| --- | --- |
| C=C/C=C/C=C/c1cccs1 | 0.0 |
| C=C/C=C\C=C\c1cccs1 | 6.1 |
| C=C/C=C/C=C\c1cccs1 | 12.2 |
| C=C/C=C\C=C/c1cccs1 | 16.9 |

C9H14O (±0.8 kJ/mol):

| isomer | enthalpy above the lowest of these (kJ/mol) |
| --- | --- |
| C=C(C)[C@H](O)/C=C\C1CC1 | 0.0 |
| C=C(C)[C@H](O)/C=C/C1CC1 | 0.4 |

C12H17N (±1 kJ/mol):

| isomer | enthalpy above the lowest of these (kJ/mol) |
| --- | --- |
| CC(C)[C@H]1C[C@@H]1c1ccc(N)cc1 | 0.0 |
| CC(C)[C@H]1C[C@H]1c1ccc(N)cc1 | 3.5 |

C15H24N2 (±1.1 kJ/mol):

| isomer | enthalpy above the lowest of these (kJ/mol) |
| --- | --- |
| c1c[nH]c(CCC[C@H]2CC[C@H]3NCCC[C@H]23)c1 | 0.0 |
| c1c[nH]c(CCC[C@H]2CC[C@H]3NCCC[C@@H]23)c1 | 5.3 |
| c1c[nH]c(CCC[C@H]2CC[C@@H]3NCCC[C@@H]23)c1 | 7.3 |
| c1c[nH]c(CCC[C@H]2CC[C@@H]3NCCC[C@H]23)c1 | 8.7 |

C17H19NO3S (±1.3 kJ/mol):

| isomer | enthalpy above the lowest of these (kJ/mol) |
| --- | --- |
| O=S(=O)(c1ccc2cccc(/C=N/O)c2c1)C1CCCCC1 | 0.0 |
| O=S(=O)(c1ccc2cccc(/C=N\O)c2c1)C1CCCCC1 | 9.1 |

C10H7ClFNO (±3 kJ/mol):

| isomer | enthalpy above the lowest of these (kJ/mol) |
| --- | --- |
| Fc1ccc(-c2cc(CCl)on2)cc1 | 0.0 |
| FCc1cc(-c2ccc(Cl)cc2)on1 | 2.9 |